Computed conformers (gas phase, atoms numbered as in the SMILES, hydrogens last, ±0.4 kJ/mol):

COC(=O)COC(=O)[C@@H](O)S

conformer  shape                                                                                                                   ΔE (kJ/mol)
1          C1-O2-C3-O4 1°; O2-C3-C5-O6 -179°; C3-C5-O6-C7 -71°; C5-O6-C7-O8 -8°; O6-C7-C9-O10 159°                                 0.0
2          C1-O2-C3-O4 0°; O2-C3-C5-O6 -180°; C3-C5-O6-C7 76°; C5-O6-C7-O8 2°; O6-C7-C9-O10 153°; hydrogen bond O10-H···O8 2.17 Å  1.8
3          C1-O2-C3-O4 0°; O2-C3-C5-O6 177°; C3-C5-O6-C7 -71°; C5-O6-C7-O8 -7°; O6-C7-C9-O10 160°                                  4.7
4          C1-O2-C3-O4 0°; O2-C3-C5-O6 -177°; C3-C5-O6-C7 74°; C5-O6-C7-O8 5°; O6-C7-C9-O10 166°; hydrogen bond O10-H···O8 2.16 Å  4.7
5          C1-O2-C3-O4 3°; O2-C3-C5-O6 11°; C3-C5-O6-C7 71°; C5-O6-C7-O8 2°; O6-C7-C9-O10 164°; hydrogen bond O10-H···O8 2.18 Å    7.5

CN(C)CSSC[SiH3]

conformer  shape                                                                     ΔE (kJ/mol)
1          C1-N2-C4-S5 -65°; N2-C4-S5-S6 -92°; C4-S5-S6-C7 -90°; S5-S6-C7-Si8 -177°  0.0
2          C1-N2-C4-S5 65°; N2-C4-S5-S6 92°; C4-S5-S6-C7 91°; S5-S6-C7-Si8 73°       1.5
3          C1-N2-C4-S5 -167°; N2-C4-S5-S6 68°; C4-S5-S6-C7 -84°; S5-S6-C7-Si8 179°   2.4
4          C1-N2-C4-S5 166°; N2-C4-S5-S6 -70°; C4-S5-S6-C7 85°; S5-S6-C7-Si8 -170°   2.4
5          C1-N2-C4-S5 -167°; N2-C4-S5-S6 70°; C4-S5-S6-C7 -83°; S5-S6-C7-Si8 -69°   3.1

CC(C)N1CCO[C@@H](C#N)C1

conformer  shape                                                       ΔE (kJ/mol)
1          C1-C2-N4-C5 -70°; C2 on N4 equatorial; C9 on C8 axial       0.0
2          C1-C2-N4-C5 -55°; C2 on N4 equatorial; C9 on C8 equatorial  1.8
3          C1-C2-N4-C5 -159°                                           32.9
4          C1-C2-N4-C5 68°                                             33.7
5          C1-C2-N4-C5 69°                                             34.1

C[C@@H]([C@@H]1CC[C@H](OCCCO)C[C@H]1[N+](=O)[O-])S(N)(=O)=O

conformer  shape                                                                                                                                                                                   ΔE (kJ/mol)
1          C1-C2-C3-C4 60°; C5-C6-O7-C8 75°; C6-O7-C8-C9 -176°; O7-C8-C9-C10 62°; C8-C9-C10-O11 -71°; C2 on C3 equatorial; O7 on C6 axial; N14 on C13 equatorial; hydrogen bond O11-H···O7 1.94 Å  0.0
2          C1-C2-C3-C4 -44°; C5-C6-O7-C8 162°; C6-O7-C8-C9 -178°; O7-C8-C9-C10 -178°; C8-C9-C10-O11 62°; C2 on C3 axial; O7 on C6 equatorial; N14 on C13 axial                                     24.7
3          C1-C2-C3-C4 -58°; C5-C6-O7-C8 175°; C6-O7-C8-C9 -172°; O7-C8-C9-C10 64°; C8-C9-C10-O11 61°; hydrogen bond N18-H···O15 2.11 Å                                                            25.3
4          C1-C2-C3-C4 -54°; C5-C6-O7-C8 169°; C6-O7-C8-C9 -170°; O7-C8-C9-C10 -63°; C8-C9-C10-O11 71°; hydrogen bond O11-H···O7 1.97 Å; hydrogen bond N18-H···O11 2.18 Å                          28.2
5          C1-C2-C3-C4 64°; C5-C6-O7-C8 81°; C6-O7-C8-C9 -180°; O7-C8-C9-C10 61°; C8-C9-C10-O11 -72°; hydrogen bond O11-H···O7 1.99 Å                                                              29.5

C[C@@H]([C@H]1CC[C@@H](OCCCO)C[C@@H]1[N+](=O)[O-])S(N)(=O)=O

conformer  shape                                                                                                                                                           ΔE (kJ/mol)
1          C1-C2-C3-C4 -81°; C5-C6-O7-C8 -168°; C6-O7-C8-C9 -98°; O7-C8-C9-C10 -53°; C8-C9-C10-O11 67°; hydrogen bond O11-H···O7 1.96 Å; hydrogen bond N18-H···O15 2.26 Å  0.0
2          C1-C2-C3-C4 -71°; C5-C6-O7-C8 -170°; C6-O7-C8-C9 172°; O7-C8-C9-C10 -64°; C8-C9-C10-O11 -63°; hydrogen bond N18-H···O16 2.25 Å                                  0.1
3          C1-C2-C3-C4 72°; C5-C6-O7-C8 -159°; C6-O7-C8-C9 178°; O7-C8-C9-C10 -60°; C8-C9-C10-O11 74°; hydrogen bond O11-H···O7 2.01 Å                                     2.8
4          C1-C2-C3-C4 178°; C5-C6-O7-C8 -163°; C6-O7-C8-C9 167°; O7-C8-C9-C10 -65°; C8-C9-C10-O11 -62°; C2 on C3 axial; O7 on C6 equatorial; N14 on C13 axial             6.4
5          C1-C2-C3-C4 71°; C5-C6-O7-C8 -80°; C6-O7-C8-C9 -177°; O7-C8-C9-C10 -49°; C8-C9-C10-O11 -50°                                                                     7.5

CC(=O)Cc1cccs1

conformer  shape                               ΔE (kJ/mol)
1          C1-C2-C4-C5 -49°; C2-C4-C5-C6 107°  0.0
2          C1-C2-C4-C5 -71°; C2-C4-C5-C6 -63°  0.4